Reaction thermochemistry, computed (gas phase, 298.15 K, ±0.019 eV):

reaction: reaction enthalpy (eV)
C#CC(N)=O + C ⇌ C#C + CC(N)=O: 0.060
C#CC(N)=O + [H][H] ⇌ C=CC(N)=O: -1.977
C#CC(N)=O + O ⇌ C#CC(=O)O + N: 0.144
C#CC(N)=O + C ⇌ C#CC + NC=O: 0.095